Calculated proton affinities (gas phase, 298.15 K, ±0.02 eV)

**COc1ccc(NC(N)=O)cc1**

ion formed               atom  proton affinity (eV)
COc1ccc(NC(N)=[OH+])cc1  O     9.500
C[OH+]c1ccc(NC(N)=O)cc1  O     8.308

**Oc1ccc(Cc2ccccc2)nn1**

ion formed                 atom  proton affinity (eV)
Oc1ccc(Cc2ccccc2)[nH+]n1   N     9.914
Oc1ccc(Cc2ccccc2)n[nH+]1   N     9.602
[OH2+]c1ccc(Cc2ccccc2)nn1  O     7.452

**NC(=O)C1CN([N+](=O)[O-])CCO1**

ion formed                        atom  proton affinity (eV)
NC(=[OH+])C1CN([N+](=O)[O-])CCO1  O     8.838
NC(=O)C1C[NH+]([N+](=O)[O-])CCO1  N     8.790

**O=C1C=C(C(F)(F)F)C(=O)O1**

ion formed                    atom  proton affinity (eV)
O=C1C=C(C(F)(F)F)C(=[OH+])O1  O     7.587
O=C1OC(=[OH+])C=C1C(F)(F)F    O     7.584